Calculated vibrations (isolated molecules, harmonic)

NC(=O)[C@H]1C=C[C@H](c2ccccc2)C=C1, C13H13NO:

Harmonic vibrations (cm^-1): 23, 27, 50, 75, 105, 182, 243, 281, 294, 302, 391, 410, 414, 441, 538, 544, 573, 586, 591, 626, 660, 710, 719, 736, 765, 788, 858, 868, 903, 924, 928, 936, 988, 995, 1000, 1006, 1008, 1019, 1028, 1050, 1098, 1100, 1119, 1172, 1184, 1198, 1217, 1222, 1260, 1271, 1336, 1340, 1357, 1366, 1368, 1399, 1442, 1488, 1530, 1618, 1633, 1651, 1680, 1725, 1766, 2999, 3046, 3153, 3162, 3168, 3173, 3174, 3186, 3186, 3195, 3207, 3597, 3736
Zero-point energy: 604.8 kJ/mol
Entropy at 298.15 K (vibrations below 60 cm^-1 counted as 60): 475.0 J/(mol K)
Rotational constants (GHz): 1.998, 0.279, 0.274

N[C@H]1C=C[C@H](B(O)O)C=C1, C6H10BNO2:

Harmonic vibrations (cm^-1): 43, 52, 126, 141, 264, 303, 324, 364, 460, 473, 499, 556, 579, 612, 631, 670, 729, 761, 831, 855, 895, 923, 968, 990, 1006, 1014, 1036, 1051, 1089, 1122, 1165, 1181, 1192, 1219, 1333, 1350, 1364, 1391, 1409, 1445, 1448, 1655, 1671, 1718, 3007, 3034, 3148, 3151, 3175, 3180, 3484, 3574, 3827, 3852
Zero-point energy: 432.7 kJ/mol
Entropy at 298.15 K (vibrations below 60 cm^-1 counted as 60): 405.4 J/(mol K)
Rotational constants (GHz): 2.984, 0.813, 0.741